A distorted molecule: calculated positions (Å), relaxed positions (Å), forces (eV/Å, ±0.009) and work on the way back, half of force times distance (eV); atoms in the order of the SMILES, hydrogens last

## CC(=O)C[C@@H]1NC(=O)[C@H]1C=O

atom  x (Å)   y (Å)   z (Å)   x0 (Å)  y0 (Å)  z0 (Å)  Fx (eV/Å)  Fy (eV/Å)  Fz (eV/Å)  work (eV)
C1    0.205   1.548   2.851   0.258   1.586   2.914   -0.308     2.091      6.572      0.239
C2    0.714   0.921   1.727   0.701   0.815   1.701   1.166      -3.801     -4.518     0.253
O3    1.887   0.561   1.549   1.867   0.561   1.487   -1.402     0.994      0.622      -0.005
C4    -0.335  0.474   0.673   -0.384  0.375   0.740   -0.438     -3.346     2.222      0.251
C5    0.226   -0.511  -0.379  0.158   -0.510  -0.357  -1.400     -0.230     3.267      0.083
N6    1.214   0.116   -1.156  1.103   0.153   -1.262  -5.461     -2.805     -6.100     0.574
C7    0.433   -0.040  -2.444  0.399   -0.082  -2.405  -0.618     -1.724     8.417      0.211
O8    0.536   0.201   -3.544  0.595   0.126   -3.569  1.042      1.430      -5.277     0.043
C9    -0.771  -0.717  -1.517  -0.746  -0.745  -1.583  0.830      -0.142     -1.718     0.069
C10   -1.097  -2.173  -1.926  -1.029  -2.164  -1.978  -1.246     6.292      -4.688     0.108
O11   -0.707  -3.083  -1.370  -0.744  -3.121  -1.300  1.814      -5.645     3.417      0.193
H12   -0.274  2.505   2.670   -0.309  2.466   2.612   -0.528     -0.135     -0.412     0.024
H13   -0.472  0.941   3.622   -0.406  0.968   3.520   1.240      0.945      -2.207     0.166
H14   1.083   1.861   3.492   1.121   1.883   3.501   -0.763     -0.434     -0.502     -0.022
H15   -1.136  -0.186  1.247   -1.167  -0.144  1.298   1.376      1.433      -0.676     -0.008
H16   -0.899  1.271   0.279   -0.843  1.274   0.316   -0.443     1.175      -0.764     -0.025
H17   0.497   -1.516  0.144   0.548   -1.442  0.049   -0.204     1.719      -0.970     0.104
H18   2.005   0.564   -1.023  2.053   0.443   -1.107  4.545      2.307      1.336      -0.087
H19   -1.691  -0.107  -1.650  -1.663  -0.155  -1.618  0.693      -0.120     0.618      0.022
H20   -1.568  -2.231  -2.991  -1.511  -2.286  -2.961  0.107      -0.006     1.360      0.024

Sum of the work: 2.218 eV. Energy above the relaxed shape: 2.348 eV